## Bonds broken and formed (computed, isolated molecules, 298.15 K, bond dissociation enthalpies in kJ/mol, ±2 kJ/mol)

C#CCCCSC + BrBr -> Br + C#CC(Br)CCSC: ΔH -40.3 kJ/mol
  broken: H-C in C#CCCCSC 374.8, Br-Br in BrBr 192.5
  formed: H-Br in Br 364.7, C-Br in C#CC(Br)CCSC 242.9

C#CCC(C)CCO + CCl -> CC + C#CCC(Cl)CCO: ΔH -11.7 kJ/mol
  broken: C-C in C#CCC(C)CCO 371.6, C-Cl in CCl 349.7
  formed: C-C in CC 376.5, C-Cl in C#CCC(Cl)CCO 356.5